**Heats of reaction (calculated, isolated molecules, 298.15 K, from a machine-learned potential, ±0.6 kcal/mol)**

reaction                                                    type                               ΔH (kcal/mol)  ΔG (kcal/mol)
FC(F)c1cc[nH]n1 + ClCl -> FC(F)c1n[nH]cc1Cl + Cl            chlorination of the aromatic ring  -23.9          -23.4
O=CCCC(=O)[N+](=O)[O-] + NO -> O=C(CCC=NO)[N+](=O)[O-] + O  oxime formation                    -13.1          -11.3
Cc1ccccc1C + ClCl -> Cc1ccc(Cl)cc1C + Cl                    chlorination of the aromatic ring  -29.7          -29.7